**Isomers of C12H19F3O2S, calculated (gas phase, 298.15 K, ±0.012 eV)**

isomer: relative enthalpy (eV)
CO[C@H]1C[C@@]2(C(F)(F)F)CCCC[C@]2(OC)CS1: 0.000
CO[C@H]1C[C@]2(C(F)(F)F)CCCC[C@@]2(OC)CS1: 0.029
CO[C@H]1C[C@]2(C(F)(F)F)CCCC[C@]2(OC)CS1: 0.038
CO[C@H]1C[C@@]2(C(F)(F)F)CCCC[C@@]2(OC)CS1: 0.052